Vibrations, computed (gas phase, harmonic)

**O=C(CSc1ccccc1)O[C@@H]1NCCc2onnc21, C13H13N3O3S**

Vibrational wavenumbers, cm⁻¹: 14, 37, 49, 52, 60, 82, 109, 130, 168, 226, 232, 266, 292, 299, 302, 358, 410, 414, 416, 455, 500, 516, 554, 564, 623, 649, 650, 693, 706, 710, 714, 724, 751, 764, 800, 831, 862, 886, 910, 932, 943, 958, 976, 994, 997, 1010, 1016, 1036, 1044, 1082, 1091, 1120, 1152, 1173, 1178, 1195, 1206, 1218, 1224, 1236, 1294, 1304, 1310, 1322, 1343, 1364, 1380, 1415, 1435, 1457, 1469, 1472, 1479, 1501, 1512, 1515, 1620, 1630, 1679, 1784, 3005, 3057, 3076, 3111, 3121, 3129, 3143, 3180, 3186, 3195, 3203, 3208, 3571
Zero-point energy: 664.1 kJ/mol
Entropy at 298.15 K (vibrations below 60 cm^-1 counted as 60): 561.1 J/(mol K)
Rotational constants (GHz): 0.536, 0.225, 0.187

**O=C(CSc1ccno1)c1ncn[nH]1, C7H6N4O2S**

Vibrational wavenumbers, cm⁻¹: 25, 40, 63, 88, 92, 161, 194, 217, 292, 318, 374, 485, 513, 572, 632, 638, 663, 689, 706, 722, 814, 816, 904, 908, 911, 924, 933, 976, 978, 1015, 1042, 1102, 1136, 1150, 1198, 1217, 1219, 1259, 1307, 1335, 1350, 1420, 1451, 1478, 1500, 1571, 1595, 1750, 3086, 3161, 3254, 3280, 3291, 3657
Zero-point energy: 361.7 kJ/mol
Entropy at 298.15 K (vibrations below 60 cm^-1 counted as 60): 461.8 J/(mol K)
Rotational constants (GHz): 0.855, 0.665, 0.441

**O=C(CSc1nnc(Cl)cc1O[C@@H]1CS1)O[C@@H]1CCCCCNC1, C15H20ClN3O3S2**

Vibrational wavenumbers, cm⁻¹: 16, 21, 30, 46, 58, 63, 70, 98, 103, 124, 136, 150, 162, 191, 218, 229, 238, 255, 289, 296, 303, 316, 344, 360, 362, 378, 389, 409, 421, 461, 464, 512, 537, 544, 568, 606, 630, 634, 674, 683, 705, 726, 750, 756, 774, 802, 819, 852, 871, 875, 892, 899, 904, 914, 928, 952, 984, 987, 1008, 1032, 1038, 1046, 1066, 1075, 1079, 1131, 1153, 1155, 1163, 1168, 1168, 1182, 1183, 1202, 1216, 1218, 1240, 1273, 1299, 1308, 1309, 1323, 1335, 1348, 1360, 1372, 1378, 1386, 1395, 1400, 1414, 1415, 1419, 1429, 1438, 1481, 1485, 1486, 1497, 1502, 1510, 1512, 1524, 1569, 1614, 1790, 2948, 3017, 3036, 3038, 3050, 3051, 3052, 3057, 3070, 3075, 3079, 3100, 3104, 3111, 3141, 3152, 3155, 3233, 3242, 3565
Zero-point energy: 916.0 kJ/mol
Entropy at 298.15 K (vibrations below 60 cm^-1 counted as 60): 676.1 J/(mol K)
Rotational constants (GHz): 0.335, 0.096, 0.082

**O=C(C[N+](=O)[O-])[C@@H]1CCC[C@H]2NCOC[C@H]21, C10H16N2O4**

Vibrational wavenumbers, cm⁻¹: 27, 45, 65, 96, 106, 128, 161, 207, 224, 303, 321, 336, 365, 406, 430, 447, 457, 485, 539, 553, 585, 642, 663, 720, 771, 792, 798, 822, 865, 893, 910, 941, 952, 958, 979, 1026, 1028, 1036, 1075, 1076, 1100, 1120, 1142, 1153, 1180, 1187, 1210, 1215, 1236, 1257, 1289, 1296, 1314, 1321, 1337, 1351, 1361, 1368, 1381, 1393, 1400, 1409, 1417, 1421, 1430, 1455, 1494, 1499, 1504, 1511, 1513, 1520, 1610, 1773, 2983, 3018, 3020, 3020, 3042, 3046, 3050, 3075, 3085, 3091, 3095, 3100, 3108, 3136, 3185, 3528
Zero-point energy: 711.6 kJ/mol
Entropy at 298.15 K (vibrations below 60 cm^-1 counted as 60): 497.7 J/(mol K)
Rotational constants (GHz): 1.036, 0.324, 0.305

**O=C(Cc1[nH]cnc1CO)[C@@H]1CNCN[C@@H]2CCCO[C@@H]21, C14H22N4O3**

Vibrational wavenumbers, cm⁻¹: 19, 43, 57, 59, 84, 107, 127, 138, 166, 172, 202, 219, 235, 251, 276, 307, 310, 343, 360, 370, 388, 423, 433, 465, 473, 514, 562, 591, 619, 643, 660, 686, 690, 695, 715, 765, 779, 805, 836, 839, 868, 882, 898, 915, 923, 945, 962, 973, 976, 985, 1009, 1028, 1054, 1058, 1068, 1091, 1105, 1108, 1122, 1146, 1154, 1170, 1176, 1177, 1208, 1227, 1234, 1241, 1256, 1265, 1303, 1306, 1308, 1317, 1332, 1336, 1354, 1362, 1365, 1373, 1376, 1380, 1387, 1393, 1414, 1416, 1422, 1428, 1477, 1484, 1487, 1490, 1496, 1501, 1510, 1512, 1513, 1526, 1531, 1656, 1759, 2964, 2994, 3026, 3029, 3029, 3042, 3044, 3047, 3047, 3059, 3090, 3092, 3097, 3102, 3107, 3114, 3115, 3262, 3540, 3543, 3630, 3800
Zero-point energy: 974.6 kJ/mol
Entropy at 298.15 K (vibrations below 60 cm^-1 counted as 60): 585.2 J/(mol K)
Rotational constants (GHz): 0.501, 0.255, 0.204

**O=C(Cc1[nH]cnc1CO)[C@@H]1CNCN[C@H]2CCCO[C@H]21, C14H22N4O3**

Vibrational wavenumbers, cm⁻¹: 19, 27, 61, 67, 98, 118, 124, 142, 160, 191, 203, 229, 251, 281, 292, 312, 319, 328, 364, 380, 407, 426, 453, 465, 518, 539, 552, 566, 594, 646, 663, 686, 688, 715, 725, 756, 786, 807, 825, 834, 869, 895, 906, 910, 931, 950, 960, 967, 1012, 1016, 1022, 1035, 1055, 1080, 1096, 1104, 1109, 1125, 1132, 1138, 1162, 1167, 1189, 1191, 1209, 1230, 1237, 1247, 1254, 1260, 1277, 1291, 1309, 1318, 1335, 1339, 1342, 1358, 1369, 1380, 1381, 1390, 1392, 1408, 1411, 1420, 1434, 1451, 1468, 1480, 1482, 1488, 1491, 1503, 1508, 1511, 1513, 1517, 1521, 1642, 1746, 2961, 2967, 2977, 2990, 3019, 3027, 3047, 3060, 3067, 3072, 3086, 3086, 3090, 3096, 3101, 3108, 3129, 3256, 3522, 3531, 3656, 3701
Zero-point energy: 975.5 kJ/mol
Entropy at 298.15 K (vibrations below 60 cm^-1 counted as 60): 579.0 J/(mol K)
Rotational constants (GHz): 0.521, 0.221, 0.168